Bond dissociation enthalpy by substituent, computed (gas phase, 298.15 K, from a machine-learned potential, ±2 kJ/mol)

substituent: molecule, product, bond dissociation enthalpy (kJ/mol)
isopropyl: CC(C)CN(C)C(=O)CCN, CC(C)CN(C)[C]=O + [CH2]CN, 366
carboxy: CN(CC(=O)O)C(=O)CCN, CN([C]=O)CC(=O)O + [CH2]CN, 372
ethyl: CCCN(C)C(=O)CCN, CCCN(C)[C]=O + [CH2]CN, 366
aminomethyl: CN(CCN)C(=O)CCN, CN([C]=O)CCN + [CH2]CN, 365
allyl: C=CCCN(C)C(=O)CCN, C=CCCN(C)[C]=O + [CH2]CN, 367
hydroxymethyl: CN(CCO)C(=O)CCN, CN([C]=O)CCO + [CH2]CN, 379
amino: CN(CN)C(=O)CCN, CN([C]=O)CN + [CH2]CN, 367
ethynyl: C#CCN(C)C(=O)CCN, C#CCN(C)[C]=O + [CH2]CN, 368
tert-butyl: CN(CC(C)(C)C)C(=O)CCN, CN([C]=O)CC(C)(C)C + [CH2]CN, 367
methoxy: COCN(C)C(=O)CCN, COCN(C)[C]=O + [CH2]CN, 365
hydroxy: CN(CO)C(=O)CCN, CN([C]=O)CO + [CH2]CN, 373
nitro: CN(C[N+](=O)[O-])C(=O)CCN, CN([C]=O)C[N+](=O)[O-] + [CH2]CN, 377
trifluoromethyl: CN(CC(F)(F)F)C(=O)CCN, CN([C]=O)CC(F)(F)F + [CH2]CN, 372
methylthio: CSCN(C)C(=O)CCN, CSCN(C)[C]=O + [CH2]CN, 368
trimethylsilyl: CN(C[Si](C)(C)C)C(=O)CCN, CN([C]=O)C[Si](C)(C)C + [CH2]CN, 366
phenyl: CN(Cc1ccccc1)C(=O)CCN, CN([C]=O)Cc1ccccc1 + [CH2]CN, 367
dimethylamino: CN(C)CN(C)C(=O)CCN, CN(C)CN(C)[C]=O + [CH2]CN, 365
benzyl: CN(CCc1ccccc1)C(=O)CCN, CN([C]=O)CCc1ccccc1 + [CH2]CN, 370
methyl: CCN(C)C(=O)CCN, CCN(C)[C]=O + [CH2]CN, 366
methoxycarbonyl: COC(=O)CN(C)C(=O)CCN, COC(=O)CN(C)[C]=O + [CH2]CN, 373

propynyl: CC#CC(Cc1ccccc1)c1ccccc1, CC#CC(Cc1ccccc1)c1[c]cccc1 + [H], 473
methyl: CC(Cc1ccccc1)c1ccccc1, CC(Cc1ccccc1)c1[c]cccc1 + [H], 468
methylsulfonyl: CS(=O)(=O)C(Cc1ccccc1)c1ccccc1, CS(=O)(=O)C(Cc1ccccc1)c1[c]cccc1 + [H], 473
cyano: N#CC(Cc1ccccc1)c1ccccc1, N#CC(Cc1ccccc1)c1[c]cccc1 + [H], 471
cyanomethyl: N#CCC(Cc1ccccc1)c1ccccc1, N#CCC(Cc1ccccc1)c1[c]cccc1 + [H], 468
methoxy: COC(Cc1ccccc1)c1ccccc1, COC(Cc1ccccc1)c1[c]cccc1 + [H], 473
H: c1ccc(CCc2ccccc2)cc1, [c]1ccccc1CCc1ccccc1 + [H], 470
bromo: BrC(Cc1ccccc1)c1ccccc1, BrC(Cc1ccccc1)c1[c]cccc1 + [H], 474